# Bond dissociation enthalpies of COOC(=O)CC(C)(C)C, calculated (isolated molecules, 298.15 K, some bonds left out, from a machine-learned potential, ±0.5 kcal/mol)

| bond | radicals formed | bond dissociation enthalpy (kcal/mol) |
| --- | --- | --- |
| C-O | [CH3] + CC(C)(C)CC(=O)O[O] | 74.7 |
| O-O | C[O] + CC(C)(C)CC([O])=O | 36.3 |
| C-O | CO[O] + CC(C)(C)C[C]=O | 77.4 |
| C-C | [CH2]C(=O)OOC + C[C](C)C | 83.8 |
| C-C | COOC(=O)C[C](C)C + [CH3] | 87.1 |
| C-H | COOC(=O)[CH]C(C)(C)C + [H] | 95.4 |
| C-H | [CH2]C(C)(C)CC(=O)OOC + [H] | 102.8 |